Relaxed molecules, computed positions (Å). Atoms in the order of the SMILES, hydrogens last

C1: at (2.367, 1.195, 0.689)
S2: at (0.893, 0.318, 1.230)
C3: at (-0.225, 0.570, -0.225)
N4: at (-0.625, 1.940, -0.455)
C5: at (0.506, 0.114, -1.418)
N6: at (1.129, -0.231, -2.331)
C7: at (-1.462, -0.296, 0.024)
B8: at (-1.297, -1.876, 0.066)
O9: at (-0.168, -2.548, 0.407)
O10: at (-2.413, -2.591, -0.244)
H11: at (2.168, 2.258, 0.569)
H12: at (3.103, 1.066, 1.479)
H13: at (2.752, 0.770, -0.236)
H14: at (-1.110, 2.290, 0.362)
H15: at (0.172, 2.538, -0.633)
H16: at (-1.901, 0.031, 0.973)
H17: at (-2.190, -0.044, -0.747)
H18: at (0.560, -1.968, 0.656)
H19: at (-2.261, -3.535, -0.166)

SMILES: CS[C@@](N)(C#N)CB(O)O


C1: at (1.635, -2.279, -0.011)
C2: at (1.956, -1.351, 0.885)
C3: at (1.334, 0.010, 0.976)
O4: at (0.394, 0.145, -0.087)
C5: at (-0.116, 1.400, -0.228)
C6: at (-1.242, 1.621, -0.907)
C7: at (-2.063, 0.538, -1.542)
C8: at (-1.722, 0.441, -3.021)
C9: at (-0.463, -0.310, -3.368)
O10: at (-2.423, 0.955, -3.864)
C11: at (0.669, 0.223, 2.317)
C12: at (1.197, 1.071, 3.200)
C13: at (-0.580, -0.564, 2.570)
H14: at (2.130, -3.240, -0.010)
H15: at (0.881, -2.095, -0.762)
H16: at (2.713, -1.546, 1.635)
H17: at (2.119, 0.766, 0.853)
H18: at (0.459, 2.200, 0.222)
H19: at (-1.552, 2.647, -1.039)
H20: at (-3.124, 0.762, -1.458)
H21: at (-1.846, -0.415, -1.056)
H22: at (0.346, -0.039, -2.691)
H23: at (-0.189, -0.120, -4.400)
H24: at (-0.651, -1.377, -3.233)
H25: at (2.089, 1.639, 2.969)
H26: at (0.754, 1.214, 4.176)
H27: at (-0.405, -1.628, 2.416)
H28: at (-0.934, -0.406, 3.587)
H29: at (-1.365, -0.262, 1.876)

SMILES: C=C[C@@H](O/C=C\CC(C)=O)C(=C)C


C1: at (1.823, 0.840, -0.408)
N2: at (0.917, 0.177, -1.330)
C3: at (0.092, -0.671, -0.892)
O4: at (-0.731, -1.314, -1.758)
C5: at (-0.161, -1.109, 0.537)
O6: at (-0.357, -0.028, 1.415)
C7: at (-1.519, 0.709, 1.095)
H8: at (2.006, 0.282, 0.511)
H9: at (2.768, 1.005, -0.919)
H10: at (1.418, 1.813, -0.132)
H11: at (-0.479, -0.999, -2.635)
H12: at (-1.024, -1.779, 0.539)
H13: at (0.705, -1.657, 0.908)
H14: at (-2.405, 0.069, 1.105)
H15: at (-1.434, 1.180, 0.111)
H16: at (-1.622, 1.480, 1.852)

SMILES: C/N=C(/O)COC


O1: at (2.684, -2.324, -0.268)
N2: at (2.224, -1.257, -0.543)
O3: at (2.718, -0.158, -0.464)
O4: at (0.907, -1.347, -1.037)
C5: at (0.324, -0.077, -1.353)
C6: at (-0.186, 0.649, -0.138)
O7: at (-1.280, -0.118, 0.378)
C8: at (-1.841, 0.381, 1.488)
F9: at (-2.827, -0.414, 1.849)
F10: at (-2.337, 1.610, 1.297)
F11: at (-0.975, 0.473, 2.501)
H12: at (-0.500, -0.347, -2.007)
H13: at (1.039, 0.542, -1.889)
H14: at (-0.536, 1.639, -0.434)
H15: at (0.588, 0.751, 0.618)

SMILES: O=[N+]([O-])OCCOC(F)(F)F


C1: at (1.980, -2.738, -1.049)
S2: at (0.850, -1.743, -2.034)
O3: at (-0.462, -1.677, -1.343)
C4: at (1.714, -0.142, -1.666)
O5: at (2.848, 0.029, -2.008)
C6: at (0.808, 0.857, -0.995)
C7: at (0.512, 0.376, 0.417)
O8: at (1.322, -0.321, 1.001)
C9: at (-0.723, 0.824, 1.053)
C10: at (-1.745, 1.590, 0.541)
C11: at (-2.778, 1.810, 1.480)
C12: at (-2.515, 1.205, 2.681)
S13: at (-1.030, 0.372, 2.682)
H14: at (1.685, -3.774, -1.190)
H15: at (2.986, -2.569, -1.430)
H16: at (1.892, -2.435, -0.009)
H17: at (-0.112, 0.959, -1.568)
H18: at (1.328, 1.814, -0.947)
H19: at (-1.758, 1.972, -0.468)
H20: at (-3.671, 2.381, 1.280)
H21: at (-3.131, 1.209, 3.566)

SMILES: C[S@@](=O)C(=O)CC(=O)c1cccs1


O1: at (0.553, -1.051, -0.991)
C2: at (0.045, -0.145, -0.363)
C3: at (0.335, 1.292, -0.705)
O4: at (1.351, 1.395, -1.660)
C5: at (-0.899, -0.470, 0.777)
O6: at (-1.481, -1.714, 0.595)
S7: at (0.067, -0.296, 2.323)
H8: at (0.609, 1.831, 0.204)
H9: at (-0.603, 1.725, -1.075)
H10: at (1.515, 0.501, -1.981)
H11: at (-1.681, 0.284, 0.867)
H12: at (-0.861, -2.229, 0.063)
H13: at (1.051, -1.122, 1.944)

SMILES: O=C(CO)[C@@H](O)S